**Acidities of CC(C)(C)C(O)C(=O)OCF (computed, gas phase, 298.15 K, ±0.02 eV)**

ion formed: atom; deprotonation enthalpy (eV)
CC(C)(C)C([O-])C(=O)OCF: O; 15.551
CC(C)(C)[C-](O)C(=O)OCF: C; 15.685